# Vibrations, calculated (gas phase, harmonic)

## C[Si](C)(C)CC(=O)Nc1ncc(NNCNc2cc[nH]c2)nc1O, C14H23N7O2Si

Frequencies (harmonic, cm-1): 10, 15, 24, 28, 46, 47, 53, 59, 85, 108, 134, 146, 155, 160, 163, 178, 181, 193, 215, 216, 239, 246, 265, 316, 330, 354, 369, 395, 408, 434, 450, 499, 514, 530, 563, 581, 606, 613, 629, 648, 655, 672, 676, 680, 690, 696, 701, 707, 721, 730, 731, 735, 768, 779, 786, 800, 823, 845, 864, 867, 875, 880, 886, 893, 900, 916, 952, 983, 1008, 1032, 1064, 1085, 1104, 1107, 1143, 1160, 1161, 1167, 1215, 1233, 1274, 1276, 1292, 1295, 1302, 1305, 1311, 1340, 1365, 1392, 1395, 1409, 1455, 1457, 1458, 1460, 1463, 1470, 1472, 1477, 1478, 1485, 1489, 1498, 1516, 1536, 1552, 1560, 1606, 1629, 1642, 1702, 3023, 3028, 3031, 3040, 3052, 3104, 3107, 3110, 3111, 3113, 3115, 3120, 3122, 3234, 3234, 3263, 3274, 3275, 3483, 3534, 3584, 3604, 3702
Zero-point energy: 239.5 kcal/mol
Entropy at 298.15 K (vibrations below 60 cm^-1 counted as 60): 719.0 J/(mol K)
Rotational constants (GHz): 0.540, 0.080, 0.075

## CCS(=O)(=O)c1cnsc1, C5H7NO2S2

Frequencies (harmonic, cm-1): 45, 71, 115, 155, 215, 218, 291, 319, 358, 442, 478, 524, 554, 634, 676, 747, 779, 795, 833, 869, 916, 948, 997, 1060, 1088, 1106, 1177, 1237, 1269, 1315, 1343, 1380, 1411, 1421, 1456, 1504, 1514, 1531, 3053, 3062, 3118, 3132, 3146, 3217, 3251
Zero-point energy: 76.9 kcal/mol
Entropy at 298.15 K (vibrations below 60 cm^-1 counted as 60): 415.4 J/(mol K)
Rotational constants (GHz): 1.883, 0.695, 0.644

## N#Cn1c(N)nc(N(COC(F)(F)F)c2ccccc2)c1F, C12H9F4N5O

Frequencies (harmonic, cm-1): 18, 27, 32, 47, 48, 61, 84, 100, 123, 165, 197, 210, 241, 258, 265, 293, 312, 346, 365, 381, 416, 437, 446, 471, 474, 524, 556, 564, 588, 604, 624, 637, 650, 665, 682, 695, 709, 716, 748, 771, 816, 837, 846, 917, 960, 984, 1001, 1004, 1016, 1051, 1094, 1106, 1129, 1147, 1174, 1187, 1198, 1207, 1238, 1269, 1292, 1320, 1333, 1355, 1374, 1410, 1446, 1465, 1477, 1499, 1506, 1540, 1621, 1635, 1654, 1687, 1762, 2305, 3117, 3185, 3186, 3192, 3202, 3210, 3216, 3566, 3679
Zero-point energy: 134.3 kcal/mol
Entropy at 298.15 K (vibrations below 60 cm^-1 counted as 60): 603.6 J/(mol K)
Rotational constants (GHz): 0.314, 0.259, 0.166

## NS(=O)(=O)[C@H](Oc1cccc(F)c1)[C@@H](O)OB(O)n1ncnn1, C9H11BFN5O6S

Frequencies (harmonic, cm-1): 6, 24, 26, 35, 59, 63, 82, 99, 101, 128, 159, 169, 184, 192, 241, 246, 251, 271, 304, 341, 367, 379, 420, 427, 443, 470, 483, 500, 511, 520, 539, 578, 604, 616, 639, 651, 683, 700, 707, 732, 734, 795, 823, 832, 898, 904, 910, 938, 945, 978, 991, 994, 1011, 1022, 1035, 1070, 1080, 1092, 1098, 1136, 1152, 1170, 1175, 1190, 1194, 1230, 1264, 1267, 1287, 1300, 1316, 1320, 1336, 1364, 1394, 1414, 1446, 1466, 1481, 1490, 1524, 1537, 1582, 1647, 1652, 3076, 3140, 3199, 3220, 3222, 3225, 3295, 3556, 3683, 3766, 3819
Zero-point energy: 149.6 kcal/mol
Entropy at 298.15 K (vibrations below 60 cm^-1 counted as 60): 639.9 J/(mol K)
Rotational constants (GHz): 0.285, 0.178, 0.118

## CC(=O)N[C@]1(C)CC[C@H](O)[C@H](/N=N/c2ccc(S(N)(=O)=O)[nH]2)C1, C13H21N5O4S

Frequencies (harmonic, cm-1): 15, 24, 34, 44, 50, 73, 85, 99, 109, 126, 141, 165, 169, 175, 206, 228, 243, 273, 293, 299, 314, 342, 349, 370, 387, 394, 406, 414, 424, 442, 478, 502, 510, 521, 538, 561, 564, 591, 623, 640, 644, 651, 675, 692, 707, 769, 806, 824, 846, 885, 889, 893, 922, 956, 957, 970, 975, 992, 1012, 1020, 1027, 1053, 1057, 1060, 1074, 1086, 1092, 1131, 1144, 1154, 1177, 1188, 1194, 1250, 1253, 1261, 1274, 1294, 1310, 1322, 1337, 1354, 1363, 1379, 1394, 1401, 1406, 1414, 1422, 1436, 1459, 1463, 1472, 1479, 1483, 1490, 1491, 1498, 1504, 1521, 1542, 1546, 1587, 1590, 1741, 3016, 3030, 3032, 3046, 3054, 3056, 3057, 3080, 3103, 3121, 3126, 3139, 3148, 3149, 3262, 3276, 3542, 3637, 3642, 3660, 3776
Zero-point energy: 225.1 kcal/mol
Entropy at 298.15 K (vibrations below 60 cm^-1 counted as 60): 671.0 J/(mol K)
Rotational constants (GHz): 0.421, 0.097, 0.085